Computed forces (±9 meV/Å), one bond to hydrogen stretched or pressed. Atoms in the order of the SMILES, hydrogens last

molecule                     bond    relaxed length (Å)  length (Å)  force on H, away from its neighbour (meV/Å)  energy above the relaxed shape (meV)
CC(=O)C[C@@H](O)[C@H](O)CBr  C4–H15  1.093               0.963       6252                                         360